# Calculated proton affinities of C=CCNS(=O)(=O)CC#N (gas phase, 298.15 K, from a machine-learned potential, ±2 kJ/mol)

| ion formed | atom | proton affinity (kJ/mol) |
| --- | --- | --- |
| C=CCNS(=O)(=[OH+])CC#N | O | 776.6 |
| C=CCNS(=O)(=O)CC#[NH+] | N | 774.4 |